**Binding of pairs of molecules, calculated (gas phase, best geometry found, against the relaxed molecules far apart, from a machine-learned potential, ±0.1 kcal/mol)**

pair: interaction energy (kcal/mol)
[SiH4] with chlorine (ClCl): -1.4
cyanide ([C-]#N) with fluoromethane (CF): -9.3
OC=O with ethylene oxide (C1CO1): -10.9

7
[SiH4] and ClCl, interaction energy -1.4 kcal/mol
Si -0.8916 -0.5308 0.2385
H -1.7653 -1.5434 0.8576
H -0.1481 0.1838 1.2904
H -1.7162 0.4258 -0.5203
H 0.0589 -1.1937 -0.6713
Cl 2.8993 0.8215 -0.0650
Cl 1.5630 1.8369 -1.1299

7
[C-]#N and CF, interaction energy -9.3 kcal/mol
C -0.5968 1.3092 2.0337
N -0.7839 0.1468 2.0453
C 0.2538 -0.2723 -0.7522
F 0.7117 -0.6371 -2.0345
H 0.3852 0.7950 -0.6184
H -0.7951 -0.5295 -0.6671
H 0.8252 -0.8121 -0.0069

12
OC=O and C1CO1, interaction energy -10.9 kcal/mol
O -1.7528 -0.8523 -0.8234
C -0.9013 -0.9542 -1.8306
O 0.2470 -0.5847 -1.8177
H -1.2868 -0.4217 -0.0654
H -1.3750 -1.4244 -2.6966
C 0.5925 1.2745 0.7682
C 0.9756 -0.0328 1.2865
O -0.4130 0.3371 1.1981
H 0.6723 2.1460 1.4016
H 0.6262 1.4272 -0.3008
H 1.2777 -0.7926 0.5798
H 1.3376 -0.1221 2.3003